Geometry, calculated (gas phase, Å, at the energy minimum)

O=S(=O)(O)Oc1ncccc1Cc1ccccc1, C12H11NO4S

Rotational constants (GHz): 0.834, 0.202, 0.179

29
O=S(=O)(O)Oc1ncccc1Cc1ccccc1 C12H11NO4S
C 0.368 -0.609 -0.083
H -0.429 0.092 1.754
O 0.942 -2.137 1.622
H -1.560 5.111 -1.043
O 0.948 -3.503 3.598
H 1.214 0.592 1.456
H -2.324 1.217 0.568
S 0.483 -3.547 2.272
C -0.256 1.774 0.443
C 0.299 -1.460 -2.338
C 0.242 0.460 0.976
C 0.175 -0.401 -1.439
H 0.146 -1.313 -3.396
C 0.694 -1.918 0.284
O -0.887 -3.717 1.958
C -1.197 4.181 -0.631
C 0.634 2.778 0.068
N 0.820 -2.937 -0.544
O 1.356 -4.543 1.473
C -2.093 3.184 -0.258
H 1.223 -4.294 0.516
H 0.870 4.749 -0.744
C -1.624 1.990 0.276
C 0.168 3.977 -0.464
H 1.697 2.623 0.199
C 0.616 -2.711 -1.850
H -0.085 0.588 -1.792
H -3.156 3.338 -0.380
H 0.717 -3.567 -2.501

c1ccc(COCN2COCC[C@H]3CCCc4[nH]nnc4[C@@H]32)cc1, C18H24N4O2

Rotational constants (GHz): 0.459, 0.196, 0.177

48
c1ccc(COCN2COCC[C@H]3CCCc4[nH]nnc4[C@@H]32)cc1 C18H24N4O2
C -1.166 -2.974 -2.041
C 0.940 2.722 0.159
N 1.768 -1.821 -1.712
H 0.614 -1.427 3.887
H -1.325 0.320 2.495
H -1.192 -1.427 2.760
C -2.229 -0.832 -1.797
C -1.369 -2.022 0.262
C -0.903 -0.607 2.095
H 1.240 1.971 4.739
H 2.151 -1.493 2.985
H -0.955 2.221 -0.722
N 1.335 -0.749 -2.384
H 0.591 3.230 2.830
C 0.950 1.399 3.857
H -0.653 -3.820 -1.604
C 1.249 -0.236 -0.305
O 1.805 0.269 3.838
C -1.966 -1.804 -3.991
H 1.414 2.043 -2.611
H 0.803 3.730 0.557
H 2.231 0.356 1.426
H -0.204 1.415 -2.872
C 1.116 2.291 2.629
H -0.365 -2.410 0.449
N 1.733 -1.510 -0.452
C 0.627 1.737 1.287
C 0.558 1.585 -2.107
N 0.538 -0.629 1.999
H -2.895 0.095 -3.613
H -2.098 -2.697 0.725
C 0.029 2.554 -1.061
H 1.993 2.651 -0.134
H -0.462 1.665 1.322
C 0.993 0.271 -1.558
C 1.271 -0.887 3.198
C -1.602 -1.935 -1.220
O -1.506 -0.731 0.835
H -2.561 -0.024 -1.162
H -0.093 1.098 3.996
C -1.349 -2.912 -3.418
C 1.190 0.322 1.092
C -2.407 -0.766 -3.176
H -2.107 -1.753 -5.062
H -0.998 -3.722 -4.042
H -0.117 3.518 -1.549
H 1.204 -0.810 -3.379
H 2.180 2.534 2.546

c1ccc(C[P@H]Cc2ccncc2)cc1, C13H14NP

Rotational constants (GHz): 0.961, 0.347, 0.279

29
c1ccc(C[P@H]Cc2ccncc2)cc1 C13H14NP
H 0.573 -1.930 -0.218
C 0.771 1.039 -1.235
C -0.240 -1.268 1.646
C 1.112 0.754 -3.617
C -0.245 0.962 -3.848
C 1.312 1.093 0.169
H 2.670 0.624 -2.149
P 2.275 -0.432 0.598
C -1.092 1.209 -2.775
H 0.501 1.257 0.879
H -1.648 -1.052 0.032
H 2.430 -0.142 1.973
C -1.484 -0.968 1.098
H -3.489 -0.321 1.516
C -0.586 1.246 -1.479
C 0.914 -1.683 0.789
N -2.402 -0.430 3.255
H -1.248 1.445 -0.647
H 1.393 -2.577 1.193
H 1.779 0.566 -4.445
H 2.012 1.926 0.271
C -0.115 -1.143 3.029
C 1.614 0.790 -2.322
H -0.635 0.935 -4.856
C -2.518 -0.557 1.933
H -1.123 -0.630 4.853
C -1.207 -0.729 3.778
H -2.147 1.379 -2.944
H 0.823 -1.364 3.522

Fc1ncc[nH]1, C3H3FN2

Rotational constants (GHz): 9.421, 3.784, 2.700

9
Fc1ncc[nH]1 C3H3FN2
H 0.851 1.436 1.032
F 0.320 -0.781 2.309
C -0.502 -0.594 -0.980
H 0.186 1.476 -1.459
C 0.037 0.643 -0.798
N 0.415 0.682 0.534
C 0.077 -0.521 1.042
H -0.913 -1.012 -1.879
N -0.471 -1.327 0.199

NCc1cc(NC(=O)Nc2ccncn2)cc([N+](=O)[O-])c1, C12H12N6O3

Rotational constants (GHz): 0.493, 0.156, 0.120

33
NCc1cc(NC(=O)Nc2ccncn2)cc([N+](=O)[O-])c1 C12H12N6O3
N 0.356 -0.401 0.494
O -2.901 3.980 -1.728
H 4.110 -1.362 5.373
H -0.516 2.047 0.590
C 2.224 0.741 3.825
C -2.295 1.387 -2.227
C -0.524 0.144 -0.447
N -1.536 -0.582 -4.809
C 3.030 -1.777 3.575
H 1.885 1.764 3.913
C 2.161 -1.198 2.638
C 0.865 -1.657 0.497
C -1.920 0.062 -2.425
O -1.703 4.024 0.075
N 1.759 0.066 2.767
C -1.041 -0.558 -1.537
H 0.661 0.188 1.266
N -2.154 3.462 -0.912
N 1.723 -1.948 1.573
C -0.893 1.475 -0.244
H -0.617 -0.944 -4.585
C -1.768 2.061 -1.138
H -3.395 -0.323 -3.923
C -2.409 -0.690 -3.641
H -1.406 0.392 -5.052
C 3.439 -0.979 4.616
O 0.655 -2.530 -0.320
H 2.058 -2.896 1.515
H 3.360 -2.801 3.481
H -2.514 -1.746 -3.398
H -2.980 1.891 -2.891
H -0.757 -1.588 -1.684
N 3.043 0.298 4.762